**Conformers, computed (isolated molecules, atoms numbered as in the SMILES, hydrogens last, from a machine-learned potential, ±0.1 kcal/mol)**

C[Si](C)(C)[C@H](N)C[N+](=O)[O-]

| conformer | shape | relative energy (kcal/mol) |
| --- | --- | --- |
| 1 | C1-Si2-C5-N6 172°; Si2-C5-N6-H21 170°; Si2-C5-C7-N8 179°; C5-C7-N8-O9 -113° | 0.00 |
| 2 | C1-Si2-C5-N6 175°; Si2-C5-N6-H21 169°; Si2-C5-C7-N8 58°; C5-C7-N8-O9 76° | 0.31 |
| 3 | C1-Si2-C5-N6 56°; Si2-C5-N6-H21 49°; Si2-C5-C7-N8 53°; C5-C7-N8-O9 -110° | 1.45 |
| 4 | C1-Si2-C5-N6 -165°; Si2-C5-N6-H21 51°; Si2-C5-C7-N8 -63°; C5-C7-N8-O9 111° | 1.74 |
| 5 | C1-Si2-C5-N6 -58°; Si2-C5-N6-H21 -42°; Si2-C5-C7-N8 -174°; C5-C7-N8-O9 -128° | 2.06 |

C[Si](C)(C)[C@H](N)C[SiH3]

| conformer | shape | relative energy (kcal/mol) |
| --- | --- | --- |
| 1 | C1-Si2-C5-N6 -58°; Si2-C5-N6-H19 -57°; Si2-C5-C7-Si8 173° | 0.00 |
| 2 | C1-Si2-C5-N6 68°; Si2-C5-N6-H19 61°; Si2-C5-C7-Si8 -170° | 0.19 |
| 3 | C1-Si2-C5-N6 47°; Si2-C5-N6-H19 -70°; Si2-C5-C7-Si8 63° | 0.69 |
| 4 | C1-Si2-C5-N6 -171°; Si2-C5-N6-H19 -70°; Si2-C5-C7-Si8 -68° | 1.43 |

C[Si](C)(C)C[C@H](N)CC(=O)O

| conformer | shape | relative energy (kcal/mol) |
| --- | --- | --- |
| 1 | C1-Si2-C5-C6 39°; Si2-C5-C6-N7 -179°; C5-C6-N7-H24 164°; C5-C6-C8-C9 56°; C6-C8-C9-O10 -141°; hydrogen bond O11-H···N7 1.79 Å | 0.00 |
| 2 | C1-Si2-C5-C6 83°; Si2-C5-C6-N7 -55°; C5-C6-N7-H24 180°; C5-C6-C8-C9 -175°; C6-C8-C9-O10 3° | 0.70 |
| 3 | C1-Si2-C5-C6 -86°; Si2-C5-C6-N7 -173°; C5-C6-N7-H24 -50°; C5-C6-C8-C9 -171°; C6-C8-C9-O10 142°; hydrogen bond O11-H···N7 1.77 Å | 0.95 |
| 4 | C1-Si2-C5-C6 84°; Si2-C5-C6-N7 -56°; C5-C6-N7-H24 174°; C5-C6-C8-C9 61°; C6-C8-C9-O10 27°; hydrogen bond N7-H···O10 2.29 Å | 1.61 |
| 5 | C1-Si2-C5-C6 -60°; Si2-C5-C6-N7 -163°; C5-C6-N7-H24 169°; C5-C6-C8-C9 -176°; C6-C8-C9-O10 2° | 1.70 |

C[Si](C)(C)C[C@H](N)CN

| conformer | shape | relative energy (kcal/mol) |
| --- | --- | --- |
| 1 | C1-Si2-C5-C6 -41°; Si2-C5-C6-N7 -55°; C5-C6-N7-H22 -53°; C5-C6-C8-N9 -179°; C6-C8-N9-H26 75° | 0.00 |
| 2 | C1-Si2-C5-C6 84°; Si2-C5-C6-N7 -56°; C5-C6-N7-H22 178°; C5-C6-C8-N9 180°; C6-C8-N9-H26 161° | 1.05 |
| 3 | C1-Si2-C5-C6 -158°; Si2-C5-C6-N7 -54°; C5-C6-N7-H22 -62°; C5-C6-C8-N9 -61°; C6-C8-N9-H26 74° | 1.32 |
| 4 | C1-Si2-C5-C6 161°; Si2-C5-C6-N7 179°; C5-C6-N7-H22 165°; C5-C6-C8-N9 55°; C6-C8-N9-H26 55° | 1.47 |
| 5 | C1-Si2-C5-C6 -60°; Si2-C5-C6-N7 -78°; C5-C6-N7-H22 169°; C5-C6-C8-N9 59°; C6-C8-N9-H26 -69° | 1.78 |

C[Si](C)(C)C[C@H](N)c1ccccc1

| conformer | shape | relative energy (kcal/mol) |
| --- | --- | --- |
| 1 | C1-Si2-C5-C6 -74°; Si2-C5-C6-N7 178°; C5-C6-N7-H26 176°; C5-C6-C8-C9 -112° | 0.00 |
| 2 | C1-Si2-C5-C6 -40°; Si2-C5-C6-N7 -55°; C5-C6-N7-H26 -175°; C5-C6-C8-C9 67° | 0.85 |
| 3 | C1-Si2-C5-C6 73°; Si2-C5-C6-N7 68°; C5-C6-N7-H26 172°; C5-C6-C8-C9 106° | 1.25 |
| 4 | C1-Si2-C5-C6 -166°; Si2-C5-C6-N7 75°; C5-C6-N7-H26 -61°; C5-C6-C8-C9 -69° | 1.75 |
| 5 | C1-Si2-C5-C6 55°; Si2-C5-C6-N7 -78°; C5-C6-N7-H26 44°; C5-C6-C8-C9 44° | 3.76 |

C[Si](C)(C)CCN

| conformer | shape | relative energy (kcal/mol) |
| --- | --- | --- |
| 1 | C1-Si2-C5-C6 -158°; Si2-C5-C6-N7 -56°; C5-C6-N7-H21 -62° | 0.00 |
| 2 | C1-Si2-C5-C6 -61°; Si2-C5-C6-N7 -180°; C5-C6-N7-H21 -58° | 0.38 |
| 3 | C1-Si2-C5-C6 -60°; Si2-C5-C6-N7 177°; C5-C6-N7-H21 178° | 0.41 |
| 4 | C1-Si2-C5-C6 180°; Si2-C5-C6-N7 -74°; C5-C6-N7-H21 -178° | 1.43 |
| 5 | C1-Si2-C5-C6 58°; Si2-C5-C6-N7 -75°; C5-C6-N7-H21 55° | 1.57 |